# Effects of one substituent, calculated (isolated molecules, 298.15 K, from a machine-learned potential, ±0.4 kcal/mol)

## Bond dissociation enthalpy

{"substituent": "chloro", "molecule": "CC(=O)CC(F)Cl", "product": "CC(=O)C[CH]Cl + [F]", "bond_dissociation_enthalpy_kcal_per_mol": 111.6}
{"substituent": "H", "molecule": "CC(=O)CCF", "product": "[CH2]CC(C)=O + [F]", "bond_dissociation_enthalpy_kcal_per_mol": 112.4}
{"substituent": "chloromethyl", "molecule": "CC(=O)CC(F)CCl", "product": "CC(=O)C[CH]CCl + [F]", "bond_dissociation_enthalpy_kcal_per_mol": 112.6}
{"substituent": "carboxymethyl", "molecule": "CC(=O)CC(F)CC(=O)O", "product": "CC(=O)C[CH]CC(=O)O + [F]", "bond_dissociation_enthalpy_kcal_per_mol": 113.7}
{"substituent": "methoxy", "molecule": "COC(F)CC(C)=O", "product": "CO[CH]CC(C)=O + [F]", "bond_dissociation_enthalpy_kcal_per_mol": 117.2}

{"substituent": "cyclopropyl", "molecule": "Sc1cncc(C2CC2)c1", "product": "Sc1cn[c]c(C2CC2)c1 + [H]", "bond_dissociation_enthalpy_kcal_per_mol": 106.9}
{"substituent": "vinyl", "molecule": "C=Cc1cncc(S)c1", "product": "C=Cc1[c]ncc(S)c1 + [H]", "bond_dissociation_enthalpy_kcal_per_mol": 107.1}
{"substituent": "phenyl", "molecule": "Sc1cncc(-c2ccccc2)c1", "product": "Sc1cn[c]c(-c2ccccc2)c1 + [H]", "bond_dissociation_enthalpy_kcal_per_mol": 107.4}
{"substituent": "formyl", "molecule": "O=Cc1cncc(S)c1", "product": "O=Cc1[c]ncc(S)c1 + [H]", "bond_dissociation_enthalpy_kcal_per_mol": 108.2}
{"substituent": "methylsulfonyl", "molecule": "CS(=O)(=O)c1cncc(S)c1", "product": "CS(=O)(=O)c1[c]ncc(S)c1 + [H]", "bond_dissociation_enthalpy_kcal_per_mol": 109.2}

## Deprotonation enthalpy

{"substituent": "hydroxy", "molecule": "CCC(O)CO", "product": "CCC([O-])CO", "deprotonation_enthalpy_kcal_per_mol": 362.1}
{"substituent": "trifluoromethyl", "molecule": "CCC(O)CC(F)(F)F", "product": "CCC([O-])CC(F)(F)F", "deprotonation_enthalpy_kcal_per_mol": 365.8}
{"substituent": "phenyl", "molecule": "CCC(O)Cc1ccccc1", "product": "CCC([O-])Cc1ccccc1", "deprotonation_enthalpy_kcal_per_mol": 369.0}
{"substituent": "methylthio", "molecule": "CCC(O)CSC", "product": "CCC([O-])CSC", "deprotonation_enthalpy_kcal_per_mol": 369.4}
{"substituent": "isopropyl", "molecule": "CCC(O)CC(C)C", "product": "CCC([O-])CC(C)C", "deprotonation_enthalpy_kcal_per_mol": 371.5}